# Bonds broken and formed, calculated (gas phase, 298.15 K, bond dissociation enthalpies in kcal/mol, ±0.5 kcal/mol)

CC(=O)c1sncc1C + CCl → CC + CC(=O)c1sncc1Cl
Broken: C-C in CC(=O)c1sncc1C 107.2, C-Cl in CCl 83.6
Formed: C-C in CC 90.0, C-Cl in CC(=O)c1sncc1Cl 96.6
ΔH = 190.8 - 186.6 = 4.2 kcal/mol

CC(=O)n1nccn1 + [H][H] → C + O=Cn1nccn1
Broken: C-C in CC(=O)n1nccn1 93.4, H-H in [H][H] 104.1
Formed: C-H in C 104.7, C-H in O=Cn1nccn1 98.1
ΔH = 197.5 - 202.8 = -5.3 kcal/mol

CC(=O)n1ncnn1 + O → CC(=O)O + c1nn[nH]n1
Broken: C-N in CC(=O)n1ncnn1 97.0, O-H in O 118.6
Formed: C-O in CC(=O)O 109.3, N-H in c1nn[nH]n1 113.3
ΔH = 215.6 - 222.6 = -7.0 kcal/mol